**Bond lengths and angles, computed (isolated molecules, atoms numbered as in the SMILES, hydrogens last)**

CN(C)[C@@H](O)/C=C/CCl:

bond: length (Å)
C1-N2: 1.457
N2-C3: 1.452
N2-C4: 1.456
C4-O5: 1.409
C4-C6: 1.499
C6=C7: 1.332
C7-C8: 1.486
C8-Cl9: 1.798

angle: value (degrees)
C1-N2-C3: 110.7
C1-N2-C4: 113.5
C3-N2-C4: 112.1
N2-C4-O5: 109.3
N2-C4-C6: 114.8
O5-C4-C6: 106.8
C4-C6-C7: 123.1
C6-C7-C8: 123.0
C7-C8-Cl9: 110.5

CCc1cc(-c2ccc(C#N)cc2)no1:

bond: length (Å)
C1-C2: 1.528
C2-C3: 1.485
C3:C4: 1.355
C4:C5: 1.425
C5-C6: 1.468
C6:C7: 1.399
C7:C8: 1.384
C8:C9: 1.398
C9-C10: 1.434
C10#N11: 1.158
C9:C12: 1.394
C12:C13: 1.387
C5:N14: 1.313
N14:O15: 1.387
O15:C3: 1.347
C13:C6: 1.395

angle: value (degrees)
C1-C2-C3: 112.2
C2-C3-C4: 134.0
C2-C3-O15: 116.5
C4-C3-O15: 109.6
C3-C4-C5: 104.1
C4-C5-C6: 128.9
C4-C5-N14: 111.2
C6-C5-N14: 120.0
C5-C6-C7: 120.3
C5-C6-C13: 120.4
C7-C6-C13: 119.3
C6-C7-C8: 120.4
C7-C8-C9: 119.9
C8-C9-C10: 119.9

C[Si](C)(C)[C@@H](O)/C=C\C(N)=O:

bond: length (Å)
C1-Si2: 1.872
Si2-C3: 1.862
Si2-C4: 1.863
Si2-C5: 1.919
C5-O6: 1.416
C5-C7: 1.483
C7=C8: 1.345
C8-C9: 1.477
C9-N10: 1.357
C9=O11: 1.228

angle: value (degrees)
C1-Si2-C3: 110.4
C1-Si2-C4: 110.6
C1-Si2-C5: 109.4
C3-Si2-C4: 111.1
C3-Si2-C5: 108.8
C4-Si2-C5: 106.4
Si2-C5-O6: 109.9
Si2-C5-C7: 110.4
O6-C5-C7: 117.5
C5-C7-C8: 132.2
C7-C8-C9: 127.7
C8-C9-N10: 114.1
C8-C9-O11: 125.4
N10-C9-O11: 120.4

O/N=C(/B(O)O)[C@@H]1CC[C@H]1C(F)(F)F:

bond: length (Å)
O1-N2: 1.394
N2=C3: 1.287
C3-B4: 1.580
B4-O5: 1.355
B4-O6: 1.361
C3-C7: 1.494
C7-C8: 1.553
C8-C9: 1.544
C9-C10: 1.541
C10-C11: 1.497
C11-F12: 1.340
C11-F13: 1.340
C11-F14: 1.341
C10-C7: 1.548

angle: value (degrees)
O1-N2-C3: 113.8
N2-C3-B4: 111.0
N2-C3-C7: 124.3
B4-C3-C7: 124.7
C3-B4-O5: 121.0
C3-B4-O6: 119.1
O5-B4-O6: 119.9
C3-C7-C8: 118.4
C3-C7-C10: 119.1
C8-C7-C10: 87.3
C7-C8-C9: 88.5
C8-C9-C10: 87.9
C9-C10-C11: 118.4
C9-C10-C7: 88.8

O/N=C(\B(O)O)[C@@H]1CC[C@@H]1C(F)(F)F:

bond: length (Å)
O1-N2: 1.412
N2=C3: 1.282
C3-B4: 1.588
B4-O5: 1.350
B4-O6: 1.361
C3-C7: 1.500
C7-C8: 1.542
C8-C9: 1.546
C9-C10: 1.548
C10-C11: 1.501
C11-F12: 1.341
C11-F13: 1.342
C11-F14: 1.340
C10-C7: 1.559

angle: value (degrees)
O1-N2-C3: 112.4
N2-C3-B4: 127.1
N2-C3-C7: 115.0
B4-C3-C7: 117.9
C3-B4-O5: 124.6
C3-B4-O6: 115.1
O5-B4-O6: 120.3
C3-C7-C8: 121.6
C3-C7-C10: 119.7
C8-C7-C10: 89.1
C7-C8-C9: 88.6
C8-C9-C10: 89.4
C9-C10-C11: 112.6
C9-C10-C7: 87.9